# Electron affinities of radicals (computed, isolated molecules, 298.15 K, ±0.5 kcal/mol)

radical,anion,electron affinity (kcal/mol)
[CH2]C(=O)Nc1ccncn1,[CH2-]C(=O)Nc1ccncn1,53.9
CC(=O)[N]c1ccncn1,CC(=O)[N-]c1ccncn1,79.2
C=CC[N]S(=O)(=O)CBr,C=CC[N-]S(=O)(=O)CBr,78.0
C=CCNS(=O)(=O)[CH]Br,C=CCNS(=O)(=O)[CH-]Br,57.9
N[C](Cl)C(=O)OCO,N[C-](Cl)C(=O)OCO,38.8